Computed forces (±0.009 eV/Å), one bond to hydrogen stretched or pressed. Atoms in the order of the SMILES, hydrogens last

molecule,bond,relaxed length (Å),length (Å),"force on H, away from its neighbour (eV/Å)",energy above the relaxed shape (eV)
C[S@](=O)/C=N\OC(=O)C[S@](C)=O,C1–H14,1.088,1.305,-4.038,0.538
C[S@](=O)COC(=O)OCCCO,C9–H18,1.086,0.998,3.790,0.152
O=CC[SiH2]C(F)F,C2–H8,1.102,1.432,-3.931,0.897
CN(C)/C=C\C(=O)CC(F)(F)F,C8–H21,1.089,1.416,-4.538,0.999
C=CO[C@H](/C=C/CN)c1ccc([N+](=O)[O-])cc1,C1–H18,1.079,1.401,-4.892,1.064
COCCCN=O,C4–H13,1.091,1.004,3.687,0.148
COCCSC(=O)CS,C3–H13,1.095,1.424,-4.222,0.947
C/C(=C/CCO)c1ccco1,C8–H21,1.077,1.184,-2.909,0.174